# Effects of one substituent, computed (isolated molecules, 298.15 K, ±2 kJ/mol)

## Bond dissociation enthalpy

substituent	molecule	product	bond dissociation enthalpy (kJ/mol)
nitro	C=Cc1ccc([N+](=O)[O-])cc1	C=Cc1[c]cc([N+](=O)[O-])cc1 + [H]	472
mercapto	C=Cc1ccc(S)cc1	C=Cc1[c]cc(S)cc1 + [H]	472
aminomethyl	C=Cc1ccc(CN)cc1	C=Cc1[c]cc(CN)cc1 + [H]	469
benzyl	C=Cc1ccc(Cc2ccccc2)cc1	C=Cc1[c]cc(Cc2ccccc2)cc1 + [H]	468
isopropyl	C=Cc1ccc(C(C)C)cc1	C=Cc1[c]cc(C(C)C)cc1 + [H]	472
dimethylamino	C=Cc1ccc(N(C)C)cc1	C=Cc1[c]cc(N(C)C)cc1 + [H]	470
acetyl	C=Cc1ccc(C(C)=O)cc1	C=Cc1[c]cc(C(C)=O)cc1 + [H]	469
methoxy	C=Cc1ccc(OC)cc1	C=Cc1[c]cc(OC)cc1 + [H]	469
acetamido	C=Cc1ccc(NC(C)=O)cc1	C=Cc1[c]cc(NC(C)=O)cc1 + [H]	470
cyano	C=Cc1ccc(C#N)cc1	C=Cc1[c]cc(C#N)cc1 + [H]	475
formyl	C=Cc1ccc(C=O)cc1	C=Cc1[c]cc(C=O)cc1 + [H]	471
H	C=Cc1ccccc1 (styrene)	C=Cc1[c]cccc1 + [H]	469
methyl	C=Cc1ccc(C)cc1	C=Cc1[c]cc(C)cc1 + [H]	472
carbamoyl	C=Cc1ccc(C(N)=O)cc1	C=Cc1[c]cc(C(N)=O)cc1 + [H]	470
vinyl	C=Cc1ccc(C=C)cc1	C=Cc1[c]cc(C=C)cc1 + [H]	469
acetoxy	C=Cc1ccc(OC(C)=O)cc1	C=Cc1[c]cc(OC(C)=O)cc1 + [H]	470
hydroxymethyl	C=Cc1ccc(CO)cc1	C=Cc1[c]cc(CO)cc1 + [H]	472
methylsulfonyl	C=Cc1ccc(S(C)(=O)=O)cc1	C=Cc1[c]cc(S(C)(=O)=O)cc1 + [H]	471
methoxycarbonyl	C=Cc1ccc(C(=O)OC)cc1	C=Cc1[c]cc(C(=O)OC)cc1 + [H]	470
tert-butyl	C=Cc1ccc(C(C)(C)C)cc1	C=Cc1[c]cc(C(C)(C)C)cc1 + [H]	468

substituent	molecule	product	bond dissociation enthalpy (kJ/mol)
carbamoyl	COC(O)(CCl)CC(N)=O	C[O] + NC(=O)C[C](O)CCl	361
H	COC(C)(O)CCl	C[O] + C[C](O)CCl	365
isopropenyl	C=C(C)CC(O)(CCl)OC	C=C(C)C[C](O)CCl + C[O]	365
nitro	COC(O)(CCl)C[N+](=O)[O-]	C[O] + O=[N+]([O-])C[C](O)CCl	366
methoxymethyl	COCCC(O)(CCl)OC	COCC[C](O)CCl + C[O]	353
dimethylphosphino	COC(O)(CCl)CP(C)C	C[O] + CP(C)C[C](O)CCl	356
4-(trifluoromethyl)phenyl	COC(O)(CCl)Cc1ccc(C(F)(F)F)cc1	C[O] + O[C](CCl)Cc1ccc(C(F)(F)F)cc1	364

## Proton affinity

substituent	molecule	product	proton affinity (kJ/mol)
methylsulfonyl	CS(=O)(=O)COC(=O)c1cccc(C#N)c1	CS(=O)(=O)C[OH+]C(=O)c1cccc(C#N)c1	731
methoxycarbonyl	COC(=O)COC(=O)c1cccc(C#N)c1	COC(=O)C[OH+]C(=O)c1cccc(C#N)c1	766
phenyl	N#Cc1cccc(C(=O)OCc2ccccc2)c1	N#Cc1cccc(C(=O)[OH+]Cc2ccccc2)c1	754
formyl	N#Cc1cccc(C(=O)OCC=O)c1	N#Cc1cccc(C(=O)[OH+]CC=O)c1	747
H	COC(=O)c1cccc(C#N)c1	C[OH+]C(=O)c1cccc(C#N)c1	724
methylthio	CSCOC(=O)c1cccc(C#N)c1	CSC[OH+]C(=O)c1cccc(C#N)c1	746
tert-butyl	CC(C)(C)COC(=O)c1cccc(C#N)c1	CC(C)(C)C[OH+]C(=O)c1cccc(C#N)c1	748
methyl	CCOC(=O)c1cccc(C#N)c1	CC[OH+]C(=O)c1cccc(C#N)c1	737
isopropyl	CC(C)COC(=O)c1cccc(C#N)c1	CC(C)C[OH+]C(=O)c1cccc(C#N)c1	743
ethyl	CCCOC(=O)c1cccc(C#N)c1	CCC[OH+]C(=O)c1cccc(C#N)c1	740
hydroxymethyl	N#Cc1cccc(C(=O)OCCO)c1	N#Cc1cccc(C(=O)[OH+]CCO)c1	762
vinyl	C=CCOC(=O)c1cccc(C#N)c1	C=CC[OH+]C(=O)c1cccc(C#N)c1	744
cyclopropyl	N#Cc1cccc(C(=O)OCC2CC2)c1	N#Cc1cccc(C(=O)[OH+]CC2CC2)c1	751
hydroxy	N#Cc1cccc(C(=O)OCO)c1	N#Cc1cccc(C(=O)[OH+]CO)c1	726
carboxy	N#Cc1cccc(C(=O)OCC(=O)O)c1	N#Cc1cccc(C(=O)[OH+]CC(=O)O)c1	748
mercapto	N#Cc1cccc(C(=O)OCS)c1	N#Cc1cccc(C(=O)[OH+]CS)c1	724
ethynyl	C#CCOC(=O)c1cccc(C#N)c1	C#CC[OH+]C(=O)c1cccc(C#N)c1	727